Isomers, computed (gas phase, 298.15 K, from a machine-learned potential, ±0.9 kJ/mol)

C9H16N2

isomer: ΔH relative to the lowest isomer listed (kJ/mol)
CN(C)/C=C\C=N/C1CCC1: 33.6
CN(C)/C=C\C=N\C1CCC1: 22.9
CN(C)/C=C/C=N\C1CCC1: 10.6
CN(C)/C=C/C=N/C1CCC1: 0.0

C9H8OS

C#CC[C@@H]1O[C@@H]1c1cccs1: 0.4
C#CC[C@@H]1O[C@H]1c1cccs1: 0.0